One bond to hydrogen stretched or pressed: calculated positions (nm) and forces (kJ/mol/nm, ±9); atoms in the order of the SMILES, hydrogens last

molecule,bond,relaxed length (nm),length (nm),"force on H, away from its neighbour (kJ/mol/nm)",energy above the relaxed shape (kJ/mol)
NC/C=C\C(=O)CC1CC1,C4–H16,0.1084,0.0997,3714,14.8
C#CC[C@H](CO)CC(C)(C)C,C11–H29,0.1091,0.1200,-2518,15.2

**NC/C=C\C(=O)CC1CC1**

atom x y z Fx Fy Fz
N1 -0.2055 0.2530 0.1832 2 1 -20
C2 -0.0988 0.1728 0.2427 -7 -22 28
C3 -0.1227 0.0240 0.2381 22 98 -40
C4 -0.1016 -0.0567 0.1330 674 3477 -339
C5 -0.0473 -0.0120 0.0026 -24 66 33
O6 -0.0513 0.1042 -0.0336 18 28 -31
C7 0.0111 -0.1208 -0.0851 21 1 11
C8 0.0870 -0.0680 -0.2031 -18 -3 18
C9 0.1898 -0.1555 -0.2686 14 8 -34
C10 0.2326 -0.0365 -0.1869 4 30 -31
H11 -0.2105 0.2303 0.0846 10 2 15
H12 -0.2947 0.2289 0.2244 -12 -1 3
H13 -0.0067 0.1972 0.1901 1 -4 5
H14 -0.0869 0.2034 0.3466 0 6 -10
H15 -0.1624 -0.0217 0.3281 -2 -8 6
H16 -0.1198 -0.1543 0.1420 -686 -3634 344
H17 0.0752 -0.1845 -0.0235 1 0 -4
H18 -0.0724 -0.1845 -0.1165 -9 -5 -1
H19 0.0310 -0.0017 -0.2674 -4 4 -5
H20 0.2061 -0.2536 -0.2266 2 -21 12
H21 0.2008 -0.1498 -0.3758 -4 0 9
H22 0.2770 -0.0555 -0.0903 11 -2 18
H23 0.2722 0.0494 -0.2388 -11 -22 14

**C#CC[C@H](CO)CC(C)(C)C**

atom x y z Fx Fy Fz
C1 -0.2815 0.1739 -0.2740 -62 54 -28
C2 -0.1984 0.0981 -0.2305 44 -34 19
C3 -0.0970 0.0068 -0.1774 -24 -18 5
C4 -0.0049 0.0671 -0.0702 -16 24 23
C5 0.0788 0.1827 -0.1244 -3 23 -26
O6 0.0061 0.3013 -0.1495 -12 -22 -2
C7 0.0871 -0.0427 -0.0144 5 -33 -11
C8 0.0512 -0.0966 0.1250 137 64 -3
C9 -0.0918 -0.1502 0.1283 -34 -6 18
C10 0.1475 -0.2104 0.1580 10 -29 -28
C11 0.0671 0.0133 0.2299 2092 734 27
H12 -0.3554 0.2402 -0.3119 26 -23 11
H13 -0.1480 -0.0803 -0.1360 6 15 -12
H14 -0.0353 -0.0294 -0.2601 2 2 -1
H15 -0.0673 0.1081 0.0096 8 -8 -16
H16 0.1538 0.2097 -0.0502 5 -2 9
H17 0.1322 0.1494 -0.2145 0 0 7
H18 -0.0695 0.2797 -0.2048 17 5 11
H19 0.1897 -0.0052 -0.0095 2 -1 5
H20 0.0894 -0.1270 -0.0842 -4 4 5
H21 -0.1053 -0.2299 0.0548 8 21 19
H22 -0.1143 -0.1915 0.2268 -3 10 -14
H23 -0.1649 -0.0719 0.1078 3 -12 5
H24 0.2509 -0.1756 0.1559 -10 5 2
H25 0.1377 -0.2918 0.0859 -3 9 12
H26 0.1274 -0.2506 0.2573 0 0 7
H27 0.0004 0.0974 0.2114 76 51 -12
H28 0.0444 -0.0256 0.3293 97 32 -7
H29 0.1797 0.0548 0.2313 -2365 -864 -20